**Electron affinities of radicals, calculated (gas phase, 298.15 K, ±0.5 kcal/mol)**

radical: anion, electron affinity (kcal/mol)
- N#C[C]1CCN(C(N)=O)C(=O)C1: N#C[C-]1CCN(C(N)=O)C(=O)C1, 42.7
- N#CC1CCN(C([NH])=O)C(=O)C1: N#CC1CCN(C([NH-])=O)C(=O)C1, 74.6
- N#CC1[CH]C(=O)N(C(N)=O)CC1: N#CC1[CH-]C(=O)N(C(N)=O)CC1, 62.4
- N#C[C]1CCN(C2CC2)C(=O)C1: N#C[C-]1CCN(C2CC2)C(=O)C1, 39.2
- N#CC1[CH]C(=O)N(C2CC2)CC1: N#CC1[CH-]C(=O)N(C2CC2)CC1, 47.7
- N#C[C]1CCN(CN)C(=O)C1: N#C[C-]1CCN(CN)C(=O)C1, 41.5
- N#CC1[CH]C(=O)N(CN)CC1: N#CC1[CH-]C(=O)N(CN)CC1, 50.4
- N#C[C]1CCN(Cc2ccccc2)C(=O)C1: N#C[C-]1CCN(Cc2ccccc2)C(=O)C1, 40.2
- N#CC1[CH]C(=O)N(Cc2ccccc2)CC1: N#CC1[CH-]C(=O)N(Cc2ccccc2)CC1, 50.3
- N#C[C]1CCN(Cl)C(=O)C1: N#C[C-]1CCN(Cl)C(=O)C1, 45.7
- N#CC1[CH]C(=O)N(Cl)CC1: N#CC1[CH-]C(=O)N(Cl)CC1, 56.9
- N#C[C]1CCN(F)C(=O)C1: N#C[C-]1CCN(F)C(=O)C1, 47.1
- N#CC1[CH]C(=O)N(F)CC1: N#CC1[CH-]C(=O)N(F)CC1, 58.5